Isomers of C14H16O2, computed (gas phase, 298.15 K, ±0.011 eV):

isomer	ΔH relative to the lowest isomer listed (eV)
C=CC[C@H](/C=C/Oc1ccccc1)OC=C	0.050
C=CC[C@H](/C=C\Oc1ccccc1)OC=C	0.000